Computed positions (Å), relaxed molecules. Atoms in the order of the SMILES, hydrogens last

C=CCCC=C=Cc1ccc([N+](=O)[O-])cc1

atom x y z
C1 -1.95 1.08 -0.36
C2 -1.46 2.30 -0.58
C3 -0.90 3.20 0.48
C4 0.54 3.63 0.19
C5 1.57 2.55 0.35
C6 1.37 1.37 0.88
C7 1.17 0.19 1.42
C8 0.78 -1.01 0.68
C9 0.55 -2.20 1.37
C10 0.17 -3.36 0.71
C11 0.03 -3.31 -0.67
N12 -0.37 -4.52 -1.39
O13 -0.51 -4.45 -2.60
O14 -0.54 -5.54 -0.73
C15 0.25 -2.15 -1.40
C16 0.63 -1.00 -0.72
H17 -1.97 0.65 0.63
H18 -2.36 0.49 -1.17
H19 -1.45 2.70 -1.59
H20 -0.94 2.70 1.45
H21 -1.51 4.10 0.55
H22 0.60 4.03 -0.82
H23 0.82 4.46 0.86
H24 2.58 2.77 0.00
H25 1.31 0.08 2.49
H26 0.66 -2.22 2.45
H27 -0.01 -4.28 1.23
H28 0.13 -2.16 -2.47
H29 0.81 -0.08 -1.26

CC(C)(C)CN(C=O)CCO

atom x y z
C1 -2.26 -1.78 0.45
C2 -1.19 -0.70 0.50
C3 -1.79 0.62 0.02
C4 -0.69 -0.54 1.93
C5 -0.04 -1.16 -0.41
N6 1.11 -0.27 -0.49
C7 2.21 -0.54 0.23
O8 3.25 0.11 0.20
C9 1.14 0.79 -1.50
C10 1.43 2.20 -0.96
O11 2.79 2.54 -0.99
H12 -1.87 -2.74 0.80
H13 -3.11 -1.51 1.08
H14 -2.63 -1.92 -0.57
H15 -2.64 0.90 0.65
H16 -1.07 1.44 0.07
H17 -2.15 0.54 -1.01
H18 0.08 0.23 2.00
H19 -0.28 -1.48 2.31
H20 -1.51 -0.25 2.59
H21 -0.42 -1.32 -1.42
H22 0.31 -2.13 -0.05
H23 2.11 -1.42 0.87
H24 0.17 0.78 -1.99
H25 1.90 0.56 -2.25
H26 0.91 2.92 -1.60
H27 1.01 2.29 0.05
H28 3.25 1.82 -0.54

C#CCOS(C)(=O)=O

atom x y z
C1 -2.00 -2.34 1.75
C2 -1.02 -1.74 1.40
C3 0.18 -1.03 0.99
O4 -0.20 -0.05 -0.01
S5 1.02 0.81 -0.56
C6 0.09 1.82 -1.65
O7 1.56 1.59 0.50
O8 1.89 -0.04 -1.30
H9 -2.86 -2.87 2.07
H10 0.64 -0.51 1.83
H11 0.91 -1.72 0.55
H12 -0.62 2.40 -1.06
H13 0.81 2.48 -2.13
H14 -0.40 1.19 -2.38